Geometry (calculated, gas phase, Å, at the energy minimum):

C1C[C@@H]2CS[C@@H]3CC[C@H]3[C@H]2N1, C9H15NS:

Rotational constants (GHz): 1.496, 0.875, 0.595

26
C1C[C@@H]2CS[C@@H]3CC[C@H]3[C@H]2N1
C -1.2939 -2.3841 0.2891
C -1.2358 -1.8647 -1.1712
C -0.6814 -0.4581 -0.9824
C -0.1028 0.3152 -2.1530
S 0.1828 2.0891 -1.6991
C 0.2154 1.8479 0.0898
C 1.0534 2.6377 1.1137
C 1.1814 1.2924 1.8896
C 0.9822 0.6026 0.5221
C 0.3264 -0.7107 0.1380
N -0.5276 -1.3984 1.0974
H -0.8658 -3.3867 0.3558
H -2.3184 -2.4346 0.6545
H -0.5510 -2.4674 -1.7695
H -2.2110 -1.8813 -1.6535
H -1.4846 0.1385 -0.5450
H 0.8377 -0.1267 -2.4857
H -0.7902 0.3355 -2.9964
H -0.8047 1.7997 0.4711
H 0.5842 3.4836 1.6082
H 2.0141 2.9324 0.6944
H 0.3254 1.1341 2.5430
H 2.1053 1.1017 2.4301
H 1.9454 0.6522 0.0070
H 1.1019 -1.3851 -0.2616
H 0.0114 -1.8645 1.8137

C1C[C@@H]2CS[C@H]3CC[C@@H]3[C@H]2N1, C9H15NS:

Rotational constants (GHz): 1.532, 0.840, 0.573

26
C1C[C@@H]2CS[C@H]3CC[C@@H]3[C@H]2N1
C 0.4926 -0.8436 -2.6542
C 1.7366 -0.4282 -1.8196
C 1.1316 0.3083 -0.6263
C 1.9759 0.3810 0.6384
S 1.1621 1.3204 1.9799
C -0.3437 0.3476 1.8834
C -1.7106 0.6488 2.5181
C -2.3229 -0.0685 1.2765
C -1.0386 0.3346 0.5188
C -0.2168 -0.4225 -0.4802
N -0.7130 -0.5505 -1.8457
H 0.5223 -1.9092 -2.8776
H 0.4369 -0.3117 -3.6019
H 2.4323 0.1884 -2.3862
H 2.2787 -1.3117 -1.4769
H 0.8913 1.3342 -0.9272
H 2.2035 -0.6231 1.0048
H 2.9209 0.8906 0.4518
H -0.0818 -0.6847 2.1353
H -1.9113 0.2492 3.5080
H -1.9330 1.7148 2.4934
H -3.2732 0.2937 0.8943
H -2.3766 -1.1451 1.4335
H -1.1528 1.3719 0.1863
H -0.0282 -1.4350 -0.0987
H -1.0823 0.3503 -2.1279

C1C[C@@H]2CS[C@@H]3OCO[C@@H]3C[C@@H]2C1, C10H16O2S:

Rotational constants (GHz): 1.241, 0.540, 0.432

29
C1C[C@@H]2CS[C@@H]3OCO[C@@H]3C[C@@H]2C1
C -2.6814 -0.1743 -1.6325
C -2.5643 -0.1357 -0.1142
C -1.2683 -0.9092 0.1379
C -0.7452 -0.7463 1.5513
S 0.7390 -1.7152 1.9018
C 2.0305 -0.6051 1.3770
O 2.0563 0.5869 2.1552
C 2.8523 1.5031 1.4298
O 3.0181 0.9919 0.1201
C 2.0528 -0.0500 -0.0417
C 0.7668 0.5339 -0.6077
C -0.3158 -0.4670 -1.0081
C -1.2551 0.1490 -2.0780
H -2.9632 -1.1809 -1.9487
H -3.4177 0.5198 -2.0348
H -3.4178 -0.5665 0.4089
H -2.4513 0.8994 0.2238
H -1.4866 -1.9707 -0.0096
H -1.4893 -1.1033 2.2640
H -0.5340 0.2923 1.8056
H 2.9487 -1.1810 1.5358
H 3.8431 1.6009 1.8765
H 2.3357 2.4649 1.4225
H 2.4746 -0.7771 -0.7356
H 1.0771 1.0831 -1.4993
H 0.3658 1.2819 0.0820
H 0.1780 -1.3511 -1.4171
H -1.0260 -0.2068 -3.0814
H -1.1228 1.2333 -2.0835

C1C[C@@H]2CS[C@@H]3OCO[C@H]3C[C@@H]2C1, C10H16O2S:

Rotational constants (GHz): 1.191, 0.577, 0.455

29
C1C[C@@H]2CS[C@@H]3OCO[C@H]3C[C@@H]2C1
C -0.1253 -1.9819 2.1141
C -1.2513 -1.0138 1.7719
C -0.5372 0.3303 1.5958
C -1.3730 1.3843 0.8669
S -2.0614 0.9740 -0.7598
C -0.5527 1.3015 -1.6878
O -0.7891 1.2224 -3.0774
C 0.2838 0.4628 -3.6307
O 1.2846 0.3893 -2.6544
C 0.5409 0.2763 -1.4429
C 1.4142 0.5412 -0.2409
C 0.9028 -0.0318 1.0849
C 0.9643 -1.5712 1.1283
H 0.2128 -1.8171 3.1401
H -0.4125 -3.0279 2.0213
H -2.0369 -0.9662 2.5261
H -1.7125 -1.3069 0.8260
H -0.3980 0.7518 2.5966
H -2.2490 1.6015 1.4795
H -0.8233 2.3230 0.7660
H -0.2034 2.3051 -1.4247
H -0.0881 -0.5360 -3.8821
H 0.6763 0.9704 -4.5072
H 0.0799 -0.7176 -1.3993
H 2.3894 0.0909 -0.4384
H 1.5809 1.6178 -0.1593
H 1.5963 0.3418 1.8409
H 1.9574 -1.9270 1.4007
H 0.7301 -1.9869 0.1457

C1C[C@@H]2CS[C@@H]3OCO[C@H]3C[C@H]2C1, C10H16O2S:

Rotational constants (GHz): 1.363, 0.509, 0.401

29
C1C[C@@H]2CS[C@@H]3OCO[C@H]3C[C@H]2C1
C -1.4488 2.1007 -1.7675
C -2.0521 1.7069 -0.4178
C -1.0094 0.7624 0.2341
C -0.3874 1.4209 1.4644
S 1.0849 0.6162 2.1828
C 0.8210 -1.0912 1.6485
O 1.5810 -1.9633 2.4656
C 2.2399 -2.8808 1.5954
O 1.6391 -2.7626 0.3360
C 1.3544 -1.3717 0.2485
C 0.4211 -1.0609 -0.8926
C -0.0064 0.4047 -0.8909
C -0.7062 0.8366 -2.1807
H -2.1986 2.4240 -2.4875
H -0.7354 2.9181 -1.6399
H -2.9868 1.1696 -0.5812
H -2.2803 2.5646 0.2151
H -1.5175 -0.1489 0.5532
H -0.0470 2.4249 1.2040
H -1.1453 1.5191 2.2411
H -0.2377 -1.3412 1.7335
H 2.1019 -3.8941 1.9622
H 3.3012 -2.6170 1.5467
H 2.2927 -0.8133 0.1328
H -0.4604 -1.7040 -0.8241
H 0.9278 -1.3021 -1.8289
H 0.8845 1.0300 -0.7644
H -0.0069 0.9838 -3.0031
H -1.4234 0.0682 -2.4854

C1C[C@@H]2CSC[C@@]23CNCC[C@H]3CN1, C11H20N2S:

Rotational constants (GHz): 0.778, 0.646, 0.472

34
C1C[C@@H]2CSC[C@@]23CNCC[C@H]3CN1
C 0.1129 -0.1773 -2.7946
C -0.8729 0.6454 -1.9709
C -0.3076 1.4121 -0.7715
C 1.0036 2.1377 -1.0631
S 1.6516 2.6678 0.5546
C 0.4391 1.6899 1.4984
C -0.1277 0.6255 0.5474
C -1.4893 0.1604 1.0696
N -1.3471 -0.4904 2.3657
C -0.5894 -1.7277 2.2248
C 0.8183 -1.3809 1.7693
C 0.8432 -0.5748 0.4614
C 0.6130 -1.4905 -0.7469
N 1.0963 -0.8811 -1.9811
H -0.4747 -0.8573 -3.4258
H 0.6619 0.4844 -3.4681
H -1.3369 1.3608 -2.6532
H -1.6848 0.0049 -1.6249
H -1.0462 2.1837 -0.5233
H 0.8465 3.0111 -1.6940
H 1.7209 1.4706 -1.5347
H -0.3625 2.3396 1.8502
H 0.9315 1.2643 2.3669
H -1.9568 -0.5131 0.3358
H -2.1411 1.0294 1.1793
H -2.2626 -0.6871 2.7461
H -1.0593 -2.4155 1.5041
H -0.5574 -2.2332 3.1895
H 1.2985 -0.8106 2.5647
H 1.4015 -2.2950 1.6373
H 1.8520 -0.1743 0.3316
H -0.4352 -1.8086 -0.8177
H 1.1962 -2.3979 -0.5806
H 1.5645 -1.5724 -2.5465